Computed isomers (gas phase, 298.15 K):

**C12H12N4O (±0.3 kcal/mol)**

isomer	relative enthalpy (kcal/mol)
CN(c1ccccc1)c1cncc(/C=N\O)n1	0.5
CN(c1ccccc1)c1cncc(/C=N/O)n1	0.0

**C8H10O2 (±0.5 kcal/mol)**

isomer	relative enthalpy (kcal/mol)
C#CC/C=C\O[C@@H](O)C=C	67.8
C=CCCC(=C=O)[C@@H]1CO1	57.2
C=C(/C=C/C(C)=O)[C@@H]1CO1	42.5
CC#CCOC(=O)/C=C/C	35.9
C=C[C@@H]1C=C(C(=O)OC)C1	35.6
CCc1ccc(C(C)=O)o1	0.0

**C8H15NO3S (±0.2 kcal/mol)**

isomer	relative enthalpy (kcal/mol)
CS(=O)(=O)[C@@H]1CCCC[C@@H]1C(N)=O	1.5
CS(=O)(=O)[C@@H]1CCCC[C@H]1C(N)=O	0.0

**C12H13BrN4O4S3 (±0.3 kcal/mol)**

isomer	relative enthalpy (kcal/mol)
O=S(=O)(c1cncnc1)[C@@]1(Br)CCC[C@@H](Oc2ncc(NO)s2)S1	1.3
O=S(=O)(c1cncnc1)[C@@]1(Br)CCC[C@H](Oc2ncc(NO)s2)S1	0.0

**C13H22O4S (±0.3 kcal/mol)**

isomer	relative enthalpy (kcal/mol)
C=C[C@@H]1CC[C@H](S[C@@H](O)C=O)[C@@H](OCC)[C@@H]1OC	1.6
C=C[C@@H]1CC[C@@H](S[C@@H](O)C=O)[C@@H](OCC)[C@@H]1OC	0.8
C=C[C@@H]1CC[C@@H](S[C@H](O)C=O)[C@H](OCC)[C@H]1OC	0.7
C=C[C@@H]1CC[C@@H](S[C@@H](O)C=O)[C@H](OCC)[C@@H]1OC	0.0

**C11H18O2Si (±0.6 kcal/mol)**

isomer	relative enthalpy (kcal/mol)
C[Si](C)(C)C[C@@H](CC=O)c1ccco1	12.0
COc1ccc([SiH2]OCC(C)C)cc1	3.9
CC(C)(C)[SiH2]OCOc1ccccc1	0.0

**C17H24BrNO4S (±0.3 kcal/mol)**

isomer	relative enthalpy (kcal/mol)
O=C(CCO)CS[C@@H]1[C@@H](Br)[C@@H]2C[C@H](OCc3ccco3)NCC[C@H]21	3.5
O=C(CCO)CS[C@@H]1[C@H](Br)[C@@H]2C[C@H](OCc3ccco3)NCC[C@@H]21	3.0
O=C(CCO)CS[C@@H]1[C@@H](Br)[C@H]2C[C@@H](OCc3ccco3)NCC[C@H]21	0.6
O=C(CCO)CS[C@@H]1[C@@H](Br)[C@H]2C[C@H](OCc3ccco3)NCC[C@H]21	0.0

**C19H26O4 (±0.3 kcal/mol)**

isomer	relative enthalpy (kcal/mol)
COC(=O)[C@H]1OC[C@H](CCC[C@@H]2CCCc3ccccc32)CO1	0.1
COC(=O)[C@H]1OC[C@@H](CCC[C@@H]2CCCc3ccccc32)CO1	0.0